Bonds broken and formed, computed (isolated molecules, 298.15 K, bond dissociation enthalpies in kcal/mol, from a machine-learned potential, ±0.5 kcal/mol)

CC1CCCC(NN)C1 + ClCl → Cl + CC1(Cl)CCCC(NN)C1
Broken: H-C in CC1CCCC(NN)C1 97.2, Cl-Cl in ClCl 57.8
Formed: H-Cl in Cl 103.0, C-Cl in CC1(Cl)CCCC(NN)C1 85.9
ΔH = 155.0 - 188.9 = -33.9 kcal/mol